Conformers of FC(F)(F)O[C@@H]1C=CCC[C@@H]1[SiH3], computed (gas phase, atoms numbered as in the SMILES, hydrogens last, machine-learned potential, ±0.1 kcal/mol)

conformer,shape,relative energy (kcal/mol)
1,F1-C2-O5-C6 -65°; C2-O5-C6-C7 -94°,0.00
2,F1-C2-O5-C6 79°; C2-O5-C6-C7 -61°,0.53
3,F1-C2-O5-C6 -176°; C2-O5-C6-C7 -142°,0.55
4,F1-C2-O5-C6 177°; C2-O5-C6-C7 -103°,0.83